**Bonds broken and formed, computed (isolated molecules, 298.15 K, bond dissociation enthalpies in kJ/mol, from a machine-learned potential, ±2 kJ/mol)**

CC(=O)C1CCCC1C + C → CC + CC(=O)C1CCCC1; broken C-C in CC(=O)C1CCCC1C 363.6, C-H in C 438.0; formed C-C in CC 376.5, C-H in CC(=O)C1CCCC1 405.7; ΔH 801.6 - 782.2 = 19.4 kJ/mol